# Calculated bond lengths and angles of CC/N=C\C=C\C(=O)OC (gas phase, atoms numbered as in the SMILES, hydrogens last)

bond,length (Å)
C1-C2,1.522
C2-N3,1.457
N3=C4,1.276
C4-C5,1.464
C5=C6,1.339
C6-C7,1.479
C7=O8,1.206
C7-O9,1.342
O9-C10,1.432
C1-H11,1.089
C1-H12,1.088
C1-H13,1.090
C2-H14,1.089
C2-H15,1.093
C4-H16,1.089
C5-H17,1.081
C6-H18,1.082
C10-H19,1.087
C10-H20,1.087
C10-H21,1.083

angle,value (degrees)
C1-C2-N3,109.8
C2-N3-C4,119.5
N3-C4-C5,128.3
C4-C5-C6,121.0
C5-C6-C7,120.5
C6-C7-O8,125.4
C6-C7-O9,110.8
O8-C7-O9,123.8
C7-O9-C10,114.4